Conformers of C=C[C@H](CO)C[C@@H](C=C)C1CC1 (computed, gas phase, atoms numbered as in the SMILES, hydrogens last, ±0.1 kcal/mol)

| conformer | shape | relative energy (kcal/mol) |
| --- | --- | --- |
| 1 | C1-C2-C3-C4 -104°; C2-C3-C4-O5 63°; C3-C4-O5-H19 -51°; C2-C3-C6-C7 -58°; C3-C6-C7-C8 177° | 0.00 |
| 2 | C1-C2-C3-C4 -97°; C2-C3-C4-O5 62°; C3-C4-O5-H19 -50°; C2-C3-C6-C7 -67°; C3-C6-C7-C8 78° | 0.75 |
| 3 | C1-C2-C3-C4 -107°; C2-C3-C4-O5 177°; C3-C4-O5-H19 -179°; C2-C3-C6-C7 -66°; C3-C6-C7-C8 172° | 0.85 |
| 4 | C1-C2-C3-C4 -114°; C2-C3-C4-O5 174°; C3-C4-O5-H19 -49°; C2-C3-C6-C7 -173°; C3-C6-C7-C8 56° | 0.99 |
| 5 | C1-C2-C3-C4 -107°; C2-C3-C4-O5 60°; C3-C4-O5-H19 -46°; C2-C3-C6-C7 -177°; C3-C6-C7-C8 53° | 1.21 |